Geometry (calculated, gas phase, Å, at the energy minimum)

19
C6H11NO
H 0.5653 -1.9190 -0.3419
H 1.6797 -0.9626 -2.2363
H -0.9190 -0.9778 3.0368
H 0.7889 -0.7903 2.4146
C -0.2275 -0.4286 2.4174
H -1.7855 -0.0396 0.8654
H -1.2593 1.5147 2.7658
H 0.4512 1.6631 2.1354
C -0.7436 0.1277 1.1240
N 0.1802 0.1019 0.0365
H 1.5555 1.3285 -1.8631
C 0.6476 -0.6364 -2.1338
H 0.0793 -1.0181 -2.9782
H 0.0813 1.3766 -2.8628
C 0.5649 0.8963 -2.0164
C -0.4303 1.0531 2.2532
H -1.0178 -1.3483 -0.9281
O -0.2503 1.1466 -0.8828
C 0.0395 -1.0879 -0.8058
SMILES: C1CON(C2CC2)C1

18
C5H11NO
O -0.8106 -0.6972 -0.3706
H 2.1218 -1.5389 -1.2092
H 1.5292 -2.5474 0.1127
C 1.2636 -0.4162 0.4520
H 1.0256 -0.7098 1.4813
H -2.0380 2.7108 0.9213
H 0.0056 -1.3286 -2.1558
H -2.3686 1.3531 -0.1602
N 0.1649 0.3540 -0.1307
H 2.1677 0.1888 0.4463
C -0.4607 1.2518 0.8245
C 1.3412 -1.6425 -0.4597
H -0.5758 -2.5893 -1.0378
C -1.5963 2.0311 0.1941
C -0.0525 -1.6400 -1.1112
H -0.8124 0.6808 1.6938
H 0.3277 1.9273 1.1604
H -1.2325 2.6121 -0.6511
SMILES: CCN1CCCO1